**Conformers, calculated (isolated molecules, atoms numbered as in the SMILES, hydrogens last, ±0.1 kcal/mol)**

**CC(=O)NC1(C(=O)O)CCCC1**

| conformer | shape | ΔE (kcal/mol) |
| --- | --- | --- |
| 1 | C1-C2-N4-C5 177°; C2-N4-C5-C6 -175°; N4-C5-C6-O7 2°; C5-C6-O8-H17 179° | 0.00 |
| 2 | C1-C2-N4-C5 -175°; C2-N4-C5-C6 -72°; N4-C5-C6-O7 -123°; C5-C6-O8-H17 -5°; hydrogen bond O8-H···O3 1.70 Å | 0.31 |
| 3 | C1-C2-N4-C5 -175°; C2-N4-C5-C6 -71°; N4-C5-C6-O7 -126°; C5-C6-O8-H17 -4°; hydrogen bond O8-H···O3 1.68 Å | 0.71 |
| 4 | C1-C2-N4-C5 -174°; C2-N4-C5-C6 -72°; N4-C5-C6-O7 -127°; C5-C6-O8-H17 -1°; hydrogen bond O8-H···O3 1.68 Å | 1.01 |
| 5 | C1-C2-N4-C5 178°; C2-N4-C5-C6 179°; N4-C5-C6-O7 -164°; C5-C6-O8-H17 177° | 2.39 |

**CC(=O)N[C@]1(C(=O)O)CCO[C@H](CO[C@@H]2CCNC2)N1**

| conformer | shape | ΔE (kcal/mol) |
| --- | --- | --- |
| 1 | C1-C2-N4-C5 -172°; C2-N4-C5-C6 -68°; N4-C5-C6-O7 -112°; C5-C6-O8-H25 -10°; O11-C12-C13-O14 -81°; N4 on C5 equatorial; C6 on C5 axial; C13 on C12 equatorial; hydrogen bond O8-H···O3 1.74 Å | 0.00 |
| 2 | C1-C2-N4-C5 170°; C2-N4-C5-C6 70°; N4-C5-C6-O7 129°; C5-C6-O8-H25 4°; O11-C12-C13-O14 78°; hydrogen bond O8-H···O3 1.64 Å; hydrogen bond N20-H···O7 2.06 Å | 0.85 |
| 3 | C1-C2-N4-C5 -169°; C2-N4-C5-C6 -75°; N4-C5-C6-O7 -117°; C5-C6-O8-H25 -12°; O11-C12-C13-O14 -74°; N4 on C5 equatorial; C6 on C5 axial; C13 on C12 equatorial; hydrogen bond O8-H···O3 1.69 Å; hydrogen bond N20-H···O3 2.25 Å | 1.28 |
| 4 | C1-C2-N4-C5 165°; C2-N4-C5-C6 178°; N4-C5-C6-O7 52°; C5-C6-O8-H25 -178°; O11-C12-C13-O14 73°; N4 on C5 equatorial; C6 on C5 axial; C13 on C12 equatorial | 6.58 |
| 5 | C1-C2-N4-C5 180°; C2-N4-C5-C6 -177°; N4-C5-C6-O7 -2°; C5-C6-O8-H25 -179°; O11-C12-C13-O14 55°; hydrogen bond N20-H···O3 2.16 Å | 7.08 |

**CC(=O)N[C@]1(C(=O)O)CCO[C@@H](CO[C@@H]2CCNC2)N1**

| conformer | shape | ΔE (kcal/mol) |
| --- | --- | --- |
| 1 | C1-C2-N4-C5 164°; C2-N4-C5-C6 -60°; N4-C5-C6-O7 -34°; C5-C6-O8-H25 -8°; O11-C12-C13-O14 66°; N4 on C5 axial; C6 on C5 equatorial; C13 on C12 equatorial; hydrogen bond O8-H···N20 1.95 Å; hydrogen bond N20-H···O3 2.09 Å | 0.00 |
| 2 | C1-C2-N4-C5 166°; C2-N4-C5-C6 -58°; N4-C5-C6-O7 -41°; C5-C6-O8-H25 -8°; O11-C12-C13-O14 -178°; hydrogen bond O8-H···N20 1.91 Å; hydrogen bond N20-H···O3 2.16 Å | 0.92 |
| 3 | C1-C2-N4-C5 179°; C2-N4-C5-C6 -45°; N4-C5-C6-O7 142°; C5-C6-O8-H25 -178°; O11-C12-C13-O14 76°; N4 on C5 axial; C6 on C5 equatorial; C13 on C12 equatorial | 2.68 |
| 4 | C1-C2-N4-C5 -168°; C2-N4-C5-C6 49°; N4-C5-C6-O7 47°; C5-C6-O8-H25 -178°; O11-C12-C13-O14 -77°; N4 on C5 axial; C6 on C5 equatorial; C13 on C12 equatorial | 4.52 |
| 5 | C1-C2-N4-C5 -169°; C2-N4-C5-C6 54°; N4-C5-C6-O7 -151°; C5-C6-O8-H25 178°; O11-C12-C13-O14 74° | 5.42 |

**CC(=O)N[C@]1(C(=O)Oc2cc(Br)ncn2)CC[C@H]2C[C@H]21**

| conformer | shape | ΔE (kcal/mol) |
| --- | --- | --- |
| 1 | C1-C2-N4-C5 -179°; C2-N4-C5-C6 46°; N4-C5-C6-O7 -143°; C5-C6-O8-C9 -171°; C6-O8-C9-C10 55° | 0.00 |
| 2 | C1-C2-N4-C5 179°; C2-N4-C5-C6 -47°; N4-C5-C6-O7 143°; C5-C6-O8-C9 169°; C6-O8-C9-C10 -52° | 1.99 |
| 3 | C1-C2-N4-C5 173°; C2-N4-C5-C6 -49°; N4-C5-C6-O7 -44°; C5-C6-O8-C9 -169°; C6-O8-C9-C10 60° | 2.15 |
| 4 | C1-C2-N4-C5 -171°; C2-N4-C5-C6 55°; N4-C5-C6-O7 30°; C5-C6-O8-C9 -173°; C6-O8-C9-C10 33° | 3.04 |
| 5 | C1-C2-N4-C5 175°; C2-N4-C5-C6 -179°; N4-C5-C6-O7 16°; C5-C6-O8-C9 -171°; C6-O8-C9-C10 58° | 4.74 |

**CC(=O)N[C@]1(C(=O)Oc2nn[nH]c2O)CC[C@H]1C**

| conformer | shape | ΔE (kcal/mol) |
| --- | --- | --- |
| 1 | C1-C2-N4-C5 -177°; C2-N4-C5-C6 45°; N4-C5-C6-O7 -144°; C5-C6-O8-C9 -169°; C6-O8-C9-N10 -107°; hydrogen bond O14-H···O3 1.76 Å | 0.00 |
| 2 | C1-C2-N4-C5 -174°; C2-N4-C5-C6 49°; N4-C5-C6-O7 46°; C5-C6-O8-C9 166°; C6-O8-C9-N10 117°; hydrogen bond O14-H···O3 1.79 Å | 1.91 |
| 3 | C1-C2-N4-C5 -171°; C2-N4-C5-C6 58°; N4-C5-C6-O7 28°; C5-C6-O8-C9 -171°; C6-O8-C9-N10 152°; hydrogen bond O14-H···O7 1.79 Å | 2.57 |
| 4 | C1-C2-N4-C5 180°; C2-N4-C5-C6 -180°; N4-C5-C6-O7 13°; C5-C6-O8-C9 180°; C6-O8-C9-N10 -159°; hydrogen bond O14-H···O7 1.78 Å | 2.85 |
| 5 | C1-C2-N4-C5 179°; C2-N4-C5-C6 -179°; N4-C5-C6-O7 -156°; C5-C6-O8-C9 -178°; C6-O8-C9-N10 155°; hydrogen bond O14-H···O7 1.78 Å | 3.56 |

**CC(=O)N[C@]1(C(=O)Oc2nn[nH]c2O)CC[C@@H]1C**

| conformer | shape | ΔE (kcal/mol) |
| --- | --- | --- |
| 1 | C1-C2-N4-C5 174°; C2-N4-C5-C6 -43°; N4-C5-C6-O7 143°; C5-C6-O8-C9 168°; C6-O8-C9-N10 108°; hydrogen bond O14-H···O3 1.76 Å | 0.00 |
| 2 | C1-C2-N4-C5 -175°; C2-N4-C5-C6 48°; N4-C5-C6-O7 -147°; C5-C6-O8-C9 -166°; C6-O8-C9-N10 -107°; hydrogen bond O14-H···O3 1.77 Å | 0.44 |
| 3 | C1-C2-N4-C5 168°; C2-N4-C5-C6 -46°; N4-C5-C6-O7 147°; C5-C6-O8-C9 175°; C6-O8-C9-N10 -162°; hydrogen bond O14-H···O7 1.74 Å | 1.75 |
| 4 | C1-C2-N4-C5 174°; C2-N4-C5-C6 -53°; N4-C5-C6-O7 150°; C5-C6-O8-C9 179°; C6-O8-C9-N10 -171°; hydrogen bond O14-H···O7 1.73 Å | 1.90 |
| 5 | C1-C2-N4-C5 -170°; C2-N4-C5-C6 59°; N4-C5-C6-O7 26°; C5-C6-O8-C9 -173°; C6-O8-C9-N10 154°; hydrogen bond O14-H···O7 1.78 Å | 2.17 |